**Electron affinities of radicals, calculated (isolated molecules, 298.15 K, from a machine-learned potential, ±0.6 kcal/mol)**

radical: anion | electron affinity (kcal/mol)
[CH2]C(=O)CNC(=O)Nc1ccc(N)cc1: [CH2-]C(=O)CNC(=O)Nc1ccc(N)cc1 | 63.0
CC(=O)[CH]NC(=O)Nc1ccc(N)cc1: CC(=O)[CH-]NC(=O)Nc1ccc(N)cc1 | 42.0
CC(=O)C[N]C(=O)Nc1ccc(N)cc1: CC(=O)C[N-]C(=O)Nc1ccc(N)cc1 | 68.7
CC(=O)CNC(=O)[N]c1ccc(N)cc1: CC(=O)CNC(=O)[N-]c1ccc(N)cc1 | 55.9
CC(=O)CNC(=O)Nc1ccc([NH])cc1: CC(=O)CNC(=O)Nc1ccc([NH-])cc1 | 48.2